# Electron affinities of radicals (computed, isolated molecules, 298.15 K, machine-learned potential, ±0.02 eV)

| radical | anion | electron affinity (eV) |
| --- | --- | --- |
| C[Si](C)(C)C(O)C[S] | C[Si](C)(C)C(O)C[S-] | 2.498 |